Computed tautomeric equilibria (gas phase, 298.15 K, ±1.7 kJ/mol)

tautomer A: tautomer B; ΔH (A to B) (kJ/mol); ΔG (A to B) (kJ/mol)
N=c1ccc(NO)c[nH]1: Nc1ccc(NO)cn1; -60; -60
Nc1ccc(=NO)[nH]c1: Nc1ccc(NO)nc1; -26; -26
NC1=CC(=S)C(=S)CC1: Nc1ccc(S)c(S)c1; -99; -101
N=C1CCC(=S)C(=S)C1: Nc1ccc(S)c(S)c1; -139; -140
NC1=CC(=S)C(S)C=C1: Nc1ccc(S)c(S)c1; -86; -86